**Computed enthalpies of homolysis (gas phase, 298.15 K, from a machine-learned potential, ±2 kJ/mol)**

**C#Cc1ccc(OC(C)=O)s1**

{"bond": "C-C", "radicals_formed": "[C]#C + CC(=O)Oc1cc[c]s1", "enthalpy_of_homolysis_kj_per_mol": 603.3}
{"bond": "C-O", "radicals_formed": "C#Cc1cc[c]s1 + CC([O])=O", "enthalpy_of_homolysis_kj_per_mol": 416.3}
{"bond": "C-O", "radicals_formed": "C#Cc1ccc([O])s1 + C[C]=O", "enthalpy_of_homolysis_kj_per_mol": 241.6}
{"bond": "C-C", "radicals_formed": "C#Cc1ccc(O[C]=O)s1 + [CH3]", "enthalpy_of_homolysis_kj_per_mol": 392.1}
{"bond": "C-H", "radicals_formed": "[C]#Cc1ccc(OC(C)=O)s1 + [H]", "enthalpy_of_homolysis_kj_per_mol": 520.9}
{"bond": "C-H", "radicals_formed": "C#Cc1[c]cc(OC(C)=O)s1 + [H]", "enthalpy_of_homolysis_kj_per_mol": 486.2}
{"bond": "C-H", "radicals_formed": "C#Cc1c[c]c(OC(C)=O)s1 + [H]", "enthalpy_of_homolysis_kj_per_mol": 486.9}
{"bond": "C-H", "radicals_formed": "C#Cc1ccc(OC([CH2])=O)s1 + [H]", "enthalpy_of_homolysis_kj_per_mol": 410.5}

**C=C(C)CC(=O)NC**

{"bond": "C-C", "radicals_formed": "C=[C]CC(=O)NC + [CH3]", "enthalpy_of_homolysis_kj_per_mol": 418.2}
{"bond": "C-C", "radicals_formed": "C=[C]C + [CH2]C(=O)NC", "enthalpy_of_homolysis_kj_per_mol": 401.0}
{"bond": "C-C", "radicals_formed": "[CH2]C(=C)C + CN[C]=O", "enthalpy_of_homolysis_kj_per_mol": 314.9}
{"bond": "C-N", "radicals_formed": "C=C(C)C[C]=O + C[NH]", "enthalpy_of_homolysis_kj_per_mol": 406.6}
{"bond": "C-N", "radicals_formed": "C=C(C)CC([NH])=O + [CH3]", "enthalpy_of_homolysis_kj_per_mol": 401.3}
{"bond": "C-H", "radicals_formed": "[CH]=C(C)CC(=O)NC + [H]", "enthalpy_of_homolysis_kj_per_mol": 469.0}
{"bond": "C-H", "radicals_formed": "[CH2]C(=C)CC(=O)NC + [H]", "enthalpy_of_homolysis_kj_per_mol": 372.8}
{"bond": "C-H", "radicals_formed": "C=C(C)[CH]C(=O)NC + [H]", "enthalpy_of_homolysis_kj_per_mol": 368.6}
{"bond": "N-H", "radicals_formed": "C=C(C)CC(=O)[N]C + [H]", "enthalpy_of_homolysis_kj_per_mol": 452.4}
{"bond": "C-H", "radicals_formed": "[CH2]NC(=O)CC(=C)C + [H]", "enthalpy_of_homolysis_kj_per_mol": 390.5}

**FC(F)(F)c1ccc(C=CP)cc1**

{"bond": "C-F", "radicals_formed": "[F] + F[C](F)c1ccc(C=CP)cc1", "enthalpy_of_homolysis_kj_per_mol": 490.8}
{"bond": "C-C", "radicals_formed": "F[C](F)F + PC=Cc1cc[c]cc1", "enthalpy_of_homolysis_kj_per_mol": 461.0}
{"bond": "C-C", "radicals_formed": "FC(F)(F)c1cc[c]cc1 + [CH]=CP", "enthalpy_of_homolysis_kj_per_mol": 482.1}
{"bond": "C-P", "radicals_formed": "[CH]=Cc1ccc(C(F)(F)F)cc1 + [PH2]", "enthalpy_of_homolysis_kj_per_mol": 342.2}
{"bond": "C-H", "radicals_formed": "FC(F)(F)c1[c]cc(C=CP)cc1 + [H]", "enthalpy_of_homolysis_kj_per_mol": 477.7}
{"bond": "C-H", "radicals_formed": "FC(F)(F)c1c[c]c(C=CP)cc1 + [H]", "enthalpy_of_homolysis_kj_per_mol": 471.2}
{"bond": "C-H", "radicals_formed": "FC(F)(F)c1ccc([C]=CP)cc1 + [H]", "enthalpy_of_homolysis_kj_per_mol": 426.7}
{"bond": "C-H", "radicals_formed": "FC(F)(F)c1ccc(C=[C]P)cc1 + [H]", "enthalpy_of_homolysis_kj_per_mol": 434.4}
{"bond": "P-H", "radicals_formed": "FC(F)(F)c1ccc(C=C[PH])cc1 + [H]", "enthalpy_of_homolysis_kj_per_mol": 310.6}

**C=CN1CCCC1**

{"bond": "C-N", "radicals_formed": "[CH]=C + C1CC[N]C1", "enthalpy_of_homolysis_kj_per_mol": 395.6}
{"bond": "C-H", "radicals_formed": "[CH]=CN1CCCC1 + [H]", "enthalpy_of_homolysis_kj_per_mol": 473.9}
{"bond": "C-H", "radicals_formed": "C=[C]N1CCCC1 + [H]", "enthalpy_of_homolysis_kj_per_mol": 444.7}
{"bond": "C-H", "radicals_formed": "C=CN1[CH]CCC1 + [H]", "enthalpy_of_homolysis_kj_per_mol": 372.0}
{"bond": "C-H", "radicals_formed": "C=CN1C[CH]CC1 + [H]", "enthalpy_of_homolysis_kj_per_mol": 408.3}